## Computed bond dissociation enthalpy by substituent (gas phase, 298.15 K, machine-learned potential, ±2 kJ/mol)

{"substituent": "methyl", "molecule": "CCNC(=O)c1cccc(Br)c1", "product": "CCNC(=O)c1c[c]cc(Br)c1 + [H]", "bond_dissociation_enthalpy_kj_per_mol": 472.3}
{"substituent": "hydroxymethyl", "molecule": "O=C(NCCO)c1cccc(Br)c1", "product": "O=C(NCCO)c1c[c]cc(Br)c1 + [H]", "bond_dissociation_enthalpy_kj_per_mol": 472.6}
{"substituent": "methoxy", "molecule": "COCNC(=O)c1cccc(Br)c1", "product": "COCNC(=O)c1c[c]cc(Br)c1 + [H]", "bond_dissociation_enthalpy_kj_per_mol": 472.7}
{"substituent": "bromo", "molecule": "O=C(NCBr)c1cccc(Br)c1", "product": "O=C(NCBr)c1c[c]cc(Br)c1 + [H]", "bond_dissociation_enthalpy_kj_per_mol": 473.3}
{"substituent": "methylsulfonyl", "molecule": "CS(=O)(=O)CNC(=O)c1cccc(Br)c1", "product": "CS(=O)(=O)CNC(=O)c1c[c]cc(Br)c1 + [H]", "bond_dissociation_enthalpy_kj_per_mol": 473.7}

{"substituent": "methoxy", "molecule": "COC(NC(=O)c1ccccc1)SC", "product": "COC([NH])SC + O=[C]c1ccccc1", "bond_dissociation_enthalpy_kj_per_mol": 393.4}
{"substituent": "bromo", "molecule": "CSC(Br)NC(=O)c1ccccc1", "product": "CSC([NH])Br + O=[C]c1ccccc1", "bond_dissociation_enthalpy_kj_per_mol": 394.6}
{"substituent": "mercapto", "molecule": "CSC(S)NC(=O)c1ccccc1", "product": "CSC([NH])S + O=[C]c1ccccc1", "bond_dissociation_enthalpy_kj_per_mol": 395.0}
{"substituent": "methylsulfonyl", "molecule": "CSC(NC(=O)c1ccccc1)S(C)(=O)=O", "product": "CSC([NH])S(C)(=O)=O + O=[C]c1ccccc1", "bond_dissociation_enthalpy_kj_per_mol": 401.0}
{"substituent": "carbamoyl", "molecule": "CSC(NC(=O)c1ccccc1)C(N)=O", "product": "CSC([NH])C(N)=O + O=[C]c1ccccc1", "bond_dissociation_enthalpy_kj_per_mol": 403.5}

{"substituent": "H", "molecule": "CCc1ccc(OC)cc1", "product": "C[CH]c1ccc(OC)cc1 + [H]", "bond_dissociation_enthalpy_kj_per_mol": 364.2}
{"substituent": "methyl", "molecule": "CCCc1ccc(OC)cc1", "product": "CC[CH]c1ccc(OC)cc1 + [H]", "bond_dissociation_enthalpy_kj_per_mol": 366.9}
{"substituent": "difluoromethyl", "molecule": "COc1ccc(CCC(F)F)cc1", "product": "COc1ccc([CH]CC(F)F)cc1 + [H]", "bond_dissociation_enthalpy_kj_per_mol": 370.5}
{"substituent": "amino", "molecule": "COc1ccc(CCN)cc1", "product": "COc1ccc([CH]CN)cc1 + [H]", "bond_dissociation_enthalpy_kj_per_mol": 372.0}
{"substituent": "acetoxy", "molecule": "COc1ccc(CCOC(C)=O)cc1", "product": "COc1ccc([CH]COC(C)=O)cc1 + [H]", "bond_dissociation_enthalpy_kj_per_mol": 373.5}